Calculated conformers (gas phase, atoms numbered as in the SMILES, hydrogens last, ±0.1 kcal/mol)

**OCCNCc1cc(/C=N\OC#CF)c(F)o1**

conformer: shape | energy above the lowest (kcal/mol)
1: H18-O1-C2-C3 37°; O1-C2-C3-N4 -54°; C2-C3-N4-C5 -79°; C3-N4-C5-C6 -58°; N4-C5-C6-C7 116°; hydrogen bond O1-H···N4 2.22 Å | 0.00
2: H18-O1-C2-C3 -42°; O1-C2-C3-N4 59°; C2-C3-N4-C5 -166°; C3-N4-C5-C6 74°; N4-C5-C6-C7 -116°; hydrogen bond O1-H···N4 2.28 Å | 0.61
3: H18-O1-C2-C3 44°; O1-C2-C3-N4 -52°; C2-C3-N4-C5 -93°; C3-N4-C5-C6 69°; N4-C5-C6-C7 -122°; hydrogen bond O1-H···N4 2.25 Å | 0.75
4: H18-O1-C2-C3 173°; O1-C2-C3-N4 -63°; C2-C3-N4-C5 177°; C3-N4-C5-C6 -57°; N4-C5-C6-C7 115° | 0.84
5: H18-O1-C2-C3 -42°; O1-C2-C3-N4 59°; C2-C3-N4-C5 -170°; C3-N4-C5-C6 -177°; N4-C5-C6-C7 -112°; hydrogen bond O1-H···N4 2.28 Å | 0.95

**OCCNCc1nc(O)ncc1OC(F)(F)F**

1: H18-O1-C2-C3 39°; O1-C2-C3-N4 -55°; C2-C3-N4-C5 -82°; C3-N4-C5-C6 -66°; N4-C5-C6-N7 -37°; hydrogen bond O1-H···N4 2.24 Å | 0.00
2: H18-O1-C2-C3 -42°; O1-C2-C3-N4 58°; C2-C3-N4-C5 -171°; C3-N4-C5-C6 -170°; N4-C5-C6-N7 40°; hydrogen bond O1-H···N4 2.27 Å | 0.12
3: H18-O1-C2-C3 41°; O1-C2-C3-N4 -59°; C2-C3-N4-C5 173°; C3-N4-C5-C6 172°; N4-C5-C6-N7 -37°; hydrogen bond O1-H···N4 2.28 Å | 0.43
4: H18-O1-C2-C3 -41°; O1-C2-C3-N4 58°; C2-C3-N4-C5 -170°; C3-N4-C5-C6 -70°; N4-C5-C6-N7 -19°; hydrogen bond O1-H···N4 2.26 Å | 0.62
5: H18-O1-C2-C3 -41°; O1-C2-C3-N4 58°; C2-C3-N4-C5 -167°; C3-N4-C5-C6 -56°; N4-C5-C6-N7 110°; hydrogen bond O1-H···N4 2.27 Å | 1.82